Geometry and vibrations (calculated, gas phase, Å, at the energy minimum)

FC(F)(F)O[C@H]1C[C@@H]2NCSC[C@@]21Cc1cccnn1, C12H14F3N3OS

Frequencies (harmonic, cm-1): 40, 45, 51, 63, 63, 83, 141, 143, 185, 191, 226, 256, 284, 337, 344, 361, 373, 396, 431, 444, 468, 488, 513, 606, 611, 618, 635, 641, 669, 687, 714, 744, 765, 771, 801, 816, 841, 855, 867, 920, 931, 947, 956, 969, 1009, 1019, 1025, 1040, 1059, 1070, 1086, 1113, 1114, 1150, 1167, 1178, 1182, 1192, 1206, 1223, 1241, 1261, 1265, 1274, 1278, 1288, 1308, 1319, 1323, 1328, 1366, 1417, 1428, 1430, 1466, 1473, 1473, 1487, 1493, 1520, 1603, 1629, 3029, 3047, 3055, 3082, 3086, 3100, 3101, 3103, 3132, 3151, 3188, 3197, 3214, 3523
Zero-point energy: 686.7 kJ/mol
Entropy at 298.15 K (vibrations below 60 cm^-1 counted as 60): 561.1 J/(mol K)
Rotational constants (GHz): 0.532, 0.216, 0.183

34
C12H14F3N3OS
F -4.4234 1.0294 -1.5209
C -3.3068 1.7000 -1.2117
F -3.3081 1.8310 0.1242
F -3.3867 2.9046 -1.7458
O -2.2056 1.1028 -1.6726
C -1.9141 -0.1851 -1.0982
C -1.1656 -1.0291 -2.1381
C 0.1578 -0.5453 -1.5177
N 1.2981 -1.4255 -1.5109
C 1.1952 -2.5592 -0.6349
S 0.8531 -2.1489 1.1158
C -0.7297 -1.3368 0.7746
C -0.6330 -0.1690 -0.2129
C -0.2708 1.1510 0.4580
C 1.1052 1.1395 1.0612
C 1.3123 1.1758 2.4419
C 2.6085 1.0999 2.8941
C 3.6098 0.9921 1.9321
N 3.3709 0.9902 0.6244
N 2.1152 1.0748 0.1913
H -2.8185 -0.5963 -0.6540
H -1.3538 -0.7798 -3.1784
H -1.3417 -2.0912 -1.9802
H 0.4668 0.3810 -1.9981
H 2.1170 -0.8797 -1.2710
H 0.4033 -3.2264 -0.9762
H 2.1319 -3.1103 -0.6375
H -1.1309 -0.9904 1.7284
H -1.4127 -2.1028 0.4008
H -1.0057 1.3843 1.2311
H -0.3152 1.9428 -0.2900
H 0.4729 1.2498 3.1193
H 2.8520 1.1143 3.9463
H 4.6522 0.9125 2.2056

FC(F)(F)O[C@H]1C[C@H]2[C@H](OCc3c[nH]nn3)CO[C@@H]2C1, C11H14F3N3O3

Frequencies (harmonic, cm-1): 18, 26, 33, 34, 46, 68, 90, 121, 166, 178, 212, 257, 279, 308, 329, 349, 409, 442, 486, 499, 508, 528, 591, 597, 603, 635, 646, 666, 689, 695, 725, 776, 829, 834, 851, 895, 908, 952, 980, 984, 987, 1004, 1022, 1033, 1043, 1061, 1063, 1081, 1116, 1129, 1130, 1143, 1164, 1180, 1182, 1194, 1212, 1246, 1250, 1262, 1274, 1278, 1281, 1312, 1316, 1321, 1323, 1337, 1357, 1372, 1381, 1388, 1400, 1423, 1426, 1439, 1491, 1496, 1497, 1501, 1518, 1597, 2945, 3016, 3028, 3040, 3048, 3068, 3079, 3102, 3119, 3122, 3136, 3148, 3289, 3667
Zero-point energy: 695.5 kJ/mol
Entropy at 298.15 K (vibrations below 60 cm^-1 counted as 60): 565.8 J/(mol K)
Rotational constants (GHz): 0.544, 0.170, 0.140

34
C11H14F3N3O3
F 1.5664 -5.0504 1.2135
C 0.5280 -4.2948 1.5236
F -0.5892 -4.9764 1.2298
F 0.5202 -4.1228 2.8528
O 0.6269 -3.1433 0.8570
C -0.4785 -2.2246 1.0276
C 0.0985 -0.7877 0.9214
C -0.9010 -0.1109 -0.0013
C -0.6772 1.0368 -0.9697
O -1.0281 2.3258 -0.5061
C -0.2110 2.7776 0.5620
C 1.2187 2.9584 0.1772
C 1.8273 3.9692 -0.5243
N 3.1155 3.5790 -0.6058
N 3.3162 2.4016 0.0028
N 2.1661 2.0219 0.4771
C -1.6580 0.6615 -2.1165
O -2.1494 -0.6662 -1.8656
C -1.1934 -1.2166 -0.9887
C -1.5322 -2.3888 -0.1016
H -0.9180 -2.4072 2.0058
H 1.0843 -0.8370 0.4599
H 0.2153 -0.3241 1.8975
H -1.8375 0.0907 0.5309
H 0.3571 1.0366 -1.3278
H -0.6459 3.7235 0.8759
H -0.2532 2.0778 1.4007
H 1.4637 4.8847 -0.9518
H 3.8940 4.0471 -1.0342
H -2.5016 1.3477 -2.1253
H -1.1565 0.6875 -3.0853
H -0.2710 -1.4466 -1.5456
H -2.5365 -2.2649 0.3054
H -1.4601 -3.3650 -0.5713

FC(F)(F)O[C@H]1C[C@H]2[C@@H](C1)OC[C@@H]2OCc1c[nH]nn1, C11H14F3N3O3

Frequencies (harmonic, cm-1): 8, 17, 29, 37, 56, 64, 87, 138, 182, 190, 237, 241, 277, 308, 342, 349, 422, 440, 470, 486, 499, 543, 583, 599, 617, 636, 670, 683, 699, 725, 773, 791, 828, 836, 853, 883, 922, 927, 954, 984, 988, 1004, 1016, 1037, 1042, 1061, 1064, 1097, 1113, 1119, 1130, 1133, 1144, 1169, 1183, 1187, 1238, 1247, 1249, 1262, 1275, 1292, 1300, 1310, 1320, 1324, 1327, 1334, 1355, 1358, 1368, 1374, 1385, 1402, 1430, 1432, 1481, 1498, 1503, 1506, 1519, 1596, 2991, 3022, 3041, 3043, 3056, 3064, 3082, 3100, 3120, 3121, 3128, 3137, 3287, 3666
Zero-point energy: 696.3 kJ/mol
Entropy at 298.15 K (vibrations below 60 cm^-1 counted as 60): 562.2 J/(mol K)
Rotational constants (GHz): 0.439, 0.225, 0.169

34
C11H14F3N3O3
F -4.1912 -0.2768 0.1749
C -3.8155 0.9435 0.5772
F -4.9022 1.6225 0.9001
F -3.2557 1.5337 -0.4908
O -3.0045 0.9115 1.6353
C -1.7220 0.2901 1.4181
C -0.6328 1.2914 1.0518
C 0.6579 0.5469 1.3996
C 0.2610 -0.4965 2.4790
C -1.2276 -0.3123 2.7228
O 0.4856 -1.7785 1.8886
C 1.5471 -1.6251 0.9640
C 1.2139 -0.3108 0.2640
O 2.3120 0.3496 -0.3298
C 2.7922 -0.3022 -1.4991
C 1.7870 -0.3309 -2.5999
C 1.3453 0.6743 -3.4241
N 0.3930 0.0840 -4.1739
N 0.2373 -1.2079 -3.8513
N 1.0810 -1.4612 -2.8945
H -1.8279 -0.4849 0.6583
H -0.6684 1.6148 0.0132
H -0.7609 2.1684 1.6884
H 1.4469 1.2176 1.7343
H 0.8550 -0.4099 3.3913
H -1.3963 0.4124 3.5209
H -1.7150 -1.2480 2.9846
H 1.5498 -2.4948 0.3122
H 2.5156 -1.5365 1.4725
H 0.4375 -0.4987 -0.4854
H 3.0886 -1.3312 -1.2802
H 3.6758 0.2576 -1.7955
H 1.6156 1.7088 -3.5267
H -0.1779 0.4791 -4.9000

FC(F)(F)O[C@H]1C[C@H]2[C@@H](OCc3c[nH]nn3)CO[C@H]2C1, C11H14F3N3O3

Frequencies (harmonic, cm-1): 9, 24, 38, 57, 66, 83, 110, 133, 163, 180, 244, 265, 284, 314, 331, 361, 428, 459, 474, 504, 524, 530, 591, 600, 623, 637, 662, 672, 691, 710, 721, 771, 818, 829, 877, 881, 928, 935, 968, 983, 986, 1009, 1017, 1036, 1046, 1054, 1063, 1092, 1110, 1123, 1129, 1134, 1160, 1160, 1176, 1189, 1237, 1242, 1259, 1263, 1272, 1284, 1288, 1311, 1313, 1321, 1327, 1346, 1351, 1367, 1376, 1380, 1394, 1402, 1420, 1425, 1491, 1493, 1501, 1507, 1524, 1598, 2998, 3029, 3038, 3058, 3061, 3074, 3091, 3114, 3116, 3132, 3134, 3150, 3288, 3662
Zero-point energy: 697.4 kJ/mol
Entropy at 298.15 K (vibrations below 60 cm^-1 counted as 60): 556.1 J/(mol K)
Rotational constants (GHz): 0.408, 0.285, 0.193

34
C11H14F3N3O3
F -0.2691 -0.9080 -3.2525
C 0.3738 -2.0687 -3.0364
F 1.6522 -1.8532 -3.3726
F -0.1274 -2.9645 -3.8701
O 0.2297 -2.5223 -1.7916
C 0.8558 -1.7554 -0.7415
C 0.1534 -0.4456 -0.4106
C 0.6480 -0.1292 1.0044
C -0.4370 0.3833 1.9754
O -1.5557 1.0303 1.4066
C -1.3821 2.4183 1.1641
C -0.5903 2.7035 -0.0658
C -0.9927 2.7303 -1.3779
N 0.1477 2.9398 -2.0638
N 1.2055 3.0453 -1.2450
N 0.7579 2.9047 -0.0314
C -0.9108 -0.9011 2.6384
O 0.2591 -1.6770 2.8019
C 1.0468 -1.4981 1.6275
C 0.7624 -2.5458 0.5471
H 1.8964 -1.5828 -1.0204
H -0.9249 -0.6154 -0.4173
H 0.3760 0.3471 -1.1181
H 1.4916 0.5550 0.9710
H 0.0246 1.0384 2.7202
H -0.8951 2.8935 2.0193
H -2.3868 2.8230 1.0630
H -1.9487 2.6087 -1.8518
H 0.2856 3.0192 -3.0559
H -1.6407 -1.3913 1.9825
H -1.3596 -0.7490 3.6158
H 2.0871 -1.5281 1.9447
H -0.2636 -2.9023 0.6570
H 1.4306 -3.4023 0.5843

FC(F)(F)O[C@H]1C[C@H]2OCCC[C@H]2N1, C8H12F3NO2

Frequencies (harmonic, cm-1): 36, 41, 76, 130, 165, 185, 292, 323, 328, 356, 381, 428, 442, 486, 513, 522, 609, 612, 653, 678, 778, 796, 844, 863, 871, 882, 898, 930, 966, 1008, 1015, 1034, 1059, 1086, 1093, 1115, 1159, 1163, 1172, 1207, 1234, 1263, 1275, 1284, 1309, 1322, 1334, 1342, 1367, 1374, 1388, 1397, 1412, 1418, 1435, 1468, 1476, 1482, 1494, 1509, 2968, 2969, 3012, 3029, 3053, 3072, 3077, 3085, 3107, 3114, 3152, 3614
Zero-point energy: 550.5 kJ/mol
Entropy at 298.15 K (vibrations below 60 cm^-1 counted as 60): 452.6 J/(mol K)
Rotational constants (GHz): 1.360, 0.414, 0.406

26
C8H12F3NO2
F 1.2895 -3.7446 -1.5934
C 0.2662 -3.2401 -0.8792
F -0.8099 -3.9560 -1.1570
F 0.5867 -3.4473 0.4089
O 0.0240 -1.9639 -1.1619
C 1.0707 -1.0344 -0.7481
C 0.9622 0.2074 -1.6289
C 0.2322 1.2145 -0.7587
O -1.1490 0.9558 -0.8956
C -1.9333 1.6019 0.0931
C -1.5884 1.0822 1.4743
C -0.1234 1.3746 1.7660
C 0.7683 0.8820 0.6357
N 0.8598 -0.5751 0.5868
H 2.0148 -1.5615 -0.8807
H 0.4366 0.0041 -2.5569
H 1.9640 0.5725 -1.8539
H 0.4465 2.2550 -1.0263
H -1.7722 2.6880 0.0423
H -2.9680 1.3962 -0.1701
H -1.7697 0.0078 1.4975
H -2.2287 1.5540 2.2208
H 0.1932 0.9212 2.7067
H 0.0196 2.4542 1.8680
H 1.7578 1.3492 0.7276
H 1.4504 -0.9977 1.2829

FC(F)(F)O[C@H]1C[C@H]2OCCC[C@@H]2N1, C8H12F3NO2

Frequencies (harmonic, cm-1): 35, 43, 69, 139, 180, 205, 286, 309, 332, 379, 402, 446, 453, 488, 508, 548, 596, 618, 638, 641, 720, 806, 823, 850, 876, 902, 913, 941, 965, 996, 1021, 1076, 1099, 1115, 1138, 1160, 1170, 1176, 1180, 1203, 1227, 1246, 1265, 1275, 1311, 1316, 1323, 1344, 1355, 1379, 1384, 1400, 1416, 1424, 1435, 1465, 1486, 1493, 1502, 1510, 2969, 2983, 2990, 3036, 3043, 3085, 3090, 3096, 3117, 3119, 3149, 3569
Zero-point energy: 551.7 kJ/mol
Entropy at 298.15 K (vibrations below 60 cm^-1 counted as 60): 451.5 J/(mol K)
Rotational constants (GHz): 1.765, 0.336, 0.317

26
C8H12F3NO2
F 0.4830 -2.9866 -3.3513
C -0.5588 -2.2127 -3.0075
F -1.6656 -2.9061 -3.2156
F -0.5472 -1.1753 -3.8587
O -0.5194 -1.8343 -1.7313
C 0.6173 -0.9712 -1.3605
C 0.2072 0.5109 -1.4650
C 0.3050 0.9909 -0.0267
O -0.5931 2.0120 0.3240
C -0.3761 2.3498 1.6926
C -0.5347 1.1578 2.6332
C 0.3546 -0.0240 2.2241
C 0.0555 -0.2796 0.7663
N 0.9168 -1.1881 0.0213
H 1.4466 -1.2597 -2.0008
H -0.8239 0.5773 -1.8056
H 0.8388 1.0632 -2.1549
H 1.3314 1.3175 0.1898
H -1.0988 3.1268 1.9287
H 0.6320 2.7702 1.7967
H -1.5795 0.8411 2.6247
H -0.3014 1.4834 3.6478
H 1.4117 0.2296 2.3357
H 0.1501 -0.8935 2.8500
H -1.0076 -0.5378 0.6602
H 0.8560 -2.1616 0.2826